## Proton affinities of O=C(OCCl)c1cccc(CO)c1, computed (isolated molecules, 298.15 K, ±2 kJ/mol)

ion formed: atom | proton affinity (kJ/mol)
OCc1cccc(C(=[OH+])OCCl)c1: O | 841
O=C(OCCl)c1cccc(C[OH2+])c1: O | 787